Calculated conformers (gas phase, atoms numbered as in the SMILES, hydrogens last, from a machine-learned potential, ±0.004 eV)

**O=C(O)c1c(S)ncnc1CS[C@@H]1CCc2ncoc21**

conformer: shape | relative energy (eV)
1: O1-C2-O3-H21 5°; O1-C2-C4-C5 40°; C4-C5-S6-H22 -10°; N9-C10-C11-S12 -134°; C10-C11-S12-C13 70° | 0.000
2: O1-C2-O3-H21 -1°; O1-C2-C4-C5 142°; C4-C5-S6-H22 -170°; N9-C10-C11-S12 108°; C10-C11-S12-C13 -62° | 0.048
3: O1-C2-O3-H21 -4°; O1-C2-C4-C5 -34°; C4-C5-S6-H22 11°; N9-C10-C11-S12 119°; C10-C11-S12-C13 -67° | 0.063
4: O1-C2-O3-H21 -12°; O1-C2-C4-C5 -138°; C4-C5-S6-H22 -8°; N9-C10-C11-S12 -62°; C10-C11-S12-C13 -80°; hydrogen bond O3-H···N17 2.28 Å | 0.102
5: O1-C2-O3-H21 4°; O1-C2-C4-C5 37°; C4-C5-S6-H22 -12°; N9-C10-C11-S12 -120°; C10-C11-S12-C13 67° | 0.114

**O=C(O)c1c[nH]cc1OCCOCO**

1: O1-C2-O3-H15 -179°; O1-C2-C4-C5 2°; C7-C8-O9-C10 59°; C8-O9-C10-C11 77°; O9-C10-C11-O12 65° | 0.000
2: O1-C2-O3-H15 -2°; O1-C2-C4-C5 4°; C7-C8-O9-C10 4°; C8-O9-C10-C11 -177°; O9-C10-C11-O12 -75° | 0.019
3: O1-C2-O3-H15 -177°; O1-C2-C4-C5 6°; C7-C8-O9-C10 -84°; C8-O9-C10-C11 -166°; O9-C10-C11-O12 58° | 0.031
4: O1-C2-O3-H15 1°; O1-C2-C4-C5 4°; C7-C8-O9-C10 8°; C8-O9-C10-C11 174°; O9-C10-C11-O12 -64° | 0.046
5: O1-C2-O3-H15 180°; O1-C2-C4-C5 0°; C7-C8-O9-C10 0°; C8-O9-C10-C11 -180°; O9-C10-C11-O12 -178° | 0.132

**O=C(O)c1cc(B(O)O)ccc1[N+](=O)[O-]**

1: O1-C2-O3-H16 0°; O1-C2-C4-C5 135°; C5-C6-B7-O8 177°; C6-B7-O8-H18 -1°; C6-B7-O9-H19 180° | 0.000
2: O1-C2-O3-H16 6°; O1-C2-C4-C5 44°; C5-C6-B7-O8 0°; C6-B7-O8-H18 -180°; C6-B7-O9-H19 -180° | 0.019
3: O1-C2-O3-H16 0°; O1-C2-C4-C5 137°; C5-C6-B7-O8 0°; C6-B7-O8-H18 180°; C6-B7-O9-H19 180° | 0.040
4: O1-C2-O3-H16 175°; O1-C2-C4-C5 102°; C5-C6-B7-O8 10°; C6-B7-O8-H18 -179°; C6-B7-O9-H19 2° | 0.185
5: O1-C2-O3-H16 174°; O1-C2-C4-C5 101°; C5-C6-B7-O8 -180°; C6-B7-O8-H18 180°; C6-B7-O9-H19 180° | 0.221